Calculated positions (Å) and forces (eV/Å, ±0.009), distorted molecules. Atoms in the order of the SMILES, hydrogens last

**C=C(C)/C=C/C=C/C=C/CC(=O)O**

Energy above the relaxed shape: 0.436 eV

atom,x (Å),y (Å),z (Å),Fx (eV/Å),Fy (eV/Å),Fz (eV/Å)
C1,-0.553,-0.772,5.349,0.849,0.180,1.782
C2,0.192,-0.567,4.280,0.562,0.191,-2.695
C3,1.683,-0.320,4.322,-0.301,-0.028,-0.459
C4,-0.450,-0.555,2.931,1.679,0.211,0.129
C5,0.203,-0.336,1.755,0.578,-0.074,1.401
C6,-0.415,-0.357,0.480,-2.565,-0.171,0.406
C7,0.181,-0.124,-0.683,1.568,0.068,-0.502
C8,-0.460,-0.159,-1.958,-1.455,0.740,-1.203
C9,0.115,0.154,-3.140,1.108,-0.213,1.018
C10,-0.555,0.183,-4.452,-1.001,-3.380,0.096
C11,-0.317,1.364,-5.224,-0.105,1.735,-2.102
O12,0.503,2.198,-4.970,0.206,0.425,-0.068
O13,-1.134,1.447,-6.344,0.518,-0.171,0.873
H14,-0.075,-0.741,6.348,-0.547,-0.147,-0.634
H15,-1.600,-0.902,5.271,-0.806,-0.168,0.055
H16,2.287,-1.060,3.758,-0.526,0.369,0.329
H17,1.920,0.676,3.937,-0.067,-0.144,-0.144
H18,1.973,-0.317,5.345,0.501,-0.163,0.821
H19,-1.487,-0.748,2.891,-1.124,-0.192,0.047
H20,1.276,-0.149,1.776,-0.141,-0.011,0.007
H21,-1.528,-0.521,0.489,1.099,-0.005,-0.109
H22,1.253,0.105,-0.671,-0.275,-0.130,-0.082
H23,-1.564,-0.278,-1.966,0.732,-0.201,0.123
H24,1.194,0.354,-3.158,-0.399,-0.011,0.031
H25,-1.633,0.027,-4.360,-0.003,0.117,0.104
H26,-0.246,-0.736,-5.067,-0.186,1.269,0.588
H27,-0.904,2.263,-6.808,0.102,-0.098,0.187

**C[Si](C)(C)C1C=CC=C1**

Energy above the relaxed shape: 6.645 eV

atom,x (Å),y (Å),z (Å),Fx (eV/Å),Fy (eV/Å),Fz (eV/Å)
C1,0.751,2.123,0.794,-1.398,0.523,-0.752
Si2,-0.234,0.586,0.574,1.334,-0.646,1.039
C3,-1.705,0.820,-0.413,2.447,-5.841,-6.038
C4,-0.824,0.109,2.236,4.803,-5.092,0.845
C5,0.945,-0.701,-0.207,3.633,0.290,8.357
C6,1.424,-0.296,-1.424,-1.169,-1.900,-1.355
C7,0.836,-1.297,-2.143,8.781,11.981,-15.784
C8,0.170,-2.139,-1.590,-9.722,-12.857,-1.158
C9,0.389,-2.023,-0.366,-2.535,0.390,11.522
H10,1.467,2.125,1.555,1.936,-0.853,0.629
H11,1.155,2.386,-0.230,-0.621,0.763,1.489
H12,0.055,2.761,1.415,0.089,0.378,-1.820
H13,-2.200,-0.186,-0.726,0.281,1.284,1.672
H14,-1.483,0.948,-1.536,0.330,0.852,1.479
H15,-2.332,1.499,-0.143,-4.070,3.986,1.761
H16,-0.037,-0.211,3.076,-0.931,1.289,-1.865
H17,-1.492,0.618,2.719,-3.633,3.988,2.473
H18,-1.327,-0.847,2.298,-0.348,-0.741,-0.950
H19,1.918,-0.688,0.745,-2.766,0.052,-2.434
H20,2.054,0.492,-1.573,1.309,1.706,-1.041
H21,0.958,-1.161,-3.417,-0.522,-0.776,3.480
H22,-0.548,-2.908,-2.056,1.527,1.214,0.574
H23,-0.210,-2.395,0.572,1.245,0.010,-2.123

**C/C(=C\c1ccc(C)cc1)[S@](C)=O**

Energy above the relaxed shape: 0.396 eV

atom,x (Å),y (Å),z (Å),Fx (eV/Å),Fy (eV/Å),Fz (eV/Å)
C1,-0.482,2.338,-0.903,-1.638,1.562,-0.883
C2,0.508,2.047,0.108,0.873,-2.687,1.571
C3,0.740,0.833,0.711,1.294,2.959,0.562
C4,0.113,-0.414,0.511,-1.391,-1.173,-1.556
C5,-0.011,-1.311,1.558,-0.087,-0.649,0.244
C6,-0.660,-2.534,1.432,-0.101,-0.813,1.476
C7,-1.240,-2.901,0.229,-0.045,-0.263,0.318
C8,-1.932,-4.223,0.082,0.314,-0.604,-0.304
C9,-1.139,-1.997,-0.812,-0.292,-0.549,-1.668
C10,-0.466,-0.794,-0.725,-0.040,0.225,0.604
S11,1.446,3.409,0.714,1.119,-0.037,0.855
C12,2.396,3.659,-0.788,-1.264,1.973,-0.658
O13,2.442,2.939,1.742,-0.939,0.261,-0.848
H14,-1.398,1.743,-0.825,0.264,0.001,0.177
H15,-0.795,3.412,-0.840,0.167,-0.703,0.001
H16,-0.110,2.217,-1.907,0.229,-0.144,-0.438
H17,1.489,0.870,1.520,-0.318,0.049,-0.388
H18,0.395,-1.053,2.505,0.356,0.223,0.646
H19,-0.744,-3.237,2.328,0.218,1.112,-1.297
H20,-2.356,-4.377,-0.908,0.078,0.184,-0.068
H21,-1.259,-5.074,0.268,0.002,0.383,-0.075
H22,-2.736,-4.350,0.785,-0.388,0.162,0.400
H23,-1.556,-2.315,-1.786,0.185,0.376,0.561
H24,-0.425,-0.145,-1.591,0.146,-0.124,0.123
H25,1.703,3.929,-1.635,0.650,-0.364,0.823
H26,3.034,4.521,-0.595,-0.035,-0.025,0.014
H27,2.992,2.828,-1.018,0.643,-1.338,-0.194